Computed bond dissociation enthalpies of C[N+]([O-])=CC=O (gas phase, 298.15 K, ±0.018 eV):

bond	radicals formed	bond dissociation enthalpy (eV)
C-C	[CH]=[N+](C)[O-] + formyl radical, [CH]=O	4.360
C-H	[CH2][N+]([O-])=CC=O + hydrogen atom, [H]	4.099
C-H	C[N+]([O-])=[C]C=O + hydrogen atom, [H]	5.034
C-H	C[N+]([O-])=C[C]=O + hydrogen atom, [H]	3.977